Enthalpies of homolysis, calculated (isolated molecules, 298.15 K, machine-learned potential, ±3 kJ/mol)

O=S(=O)(CCO)C1CC1

bond: radicals formed | enthalpy of homolysis (kJ/mol)
C-S: O=[S](=O)C1CC1 + [CH2]CO | 312.4
C-S: O=[S](=O)CCO + [CH]1CC1 | 344.3
C-C: [CH2]S(=O)(=O)C1CC1 + [CH2]O | 381.9
C-H: O=S(=O)(C[CH]O)C1CC1 + [H] | 386.7
C-O: [CH2]CS(=O)(=O)C1CC1 + [OH] | 397.4
C-H: O=S(=O)([CH]CO)C1CC1 + [H] | 423.9
O-H: [O]CCS(=O)(=O)C1CC1 + [H] | 448.6
C-H: O=S(=O)(CCO)[C]1CC1 + [H] | 454.9
C-H: O=S(=O)(CCO)C1[CH]C1 + [H] | 459.8

O=S(=O)(CS(=O)(=O)c1ccnnn1)Nc1ccccc1

N-S: O=[S](=O)CS(=O)(=O)c1ccnnn1 + [NH]c1ccccc1 | 282.4
C-S: [CH2]S(=O)(=O)Nc1ccccc1 + O=[S](=O)c1ccnnn1 | 311.0
C-S: O=[S](=O)Nc1ccccc1 + [CH2]S(=O)(=O)c1ccnnn1 | 314.0
C-S: O=[S](=O)CS(=O)(=O)Nc1ccccc1 + [c]1ccnnn1 | 314.4
N-H: O=S(=O)(CS(=O)(=O)c1ccnnn1)[N]c1ccccc1 + [H] | 395.8
C-H: O=S(=O)([CH]S(=O)(=O)c1ccnnn1)Nc1ccccc1 + [H] | 435.8
C-H: O=S(=O)(CS(=O)(=O)c1c[c]nnn1)Nc1ccccc1 + [H] | 454.5
C-N: [NH]S(=O)(=O)CS(=O)(=O)c1ccnnn1 + [c]1ccccc1 | 456.2
C-H: O=S(=O)(CS(=O)(=O)c1ccnnn1)Nc1c[c]ccc1 + [H] | 473.6
C-H: O=S(=O)(CS(=O)(=O)c1ccnnn1)Nc1cc[c]cc1 + [H] | 475.0
C-H: O=S(=O)(CS(=O)(=O)c1[c]cnnn1)Nc1ccccc1 + [H] | 478.4
C-H: O=S(=O)(CS(=O)(=O)c1ccnnn1)Nc1[c]cccc1 + [H] | 481.7

O=S(=O)(Cc1ccnnc1C(F)(F)F)C1CCCC2OCCC21

C-S: O=[S](=O)C1CCCC2OCCC21 + [CH2]c1ccnnc1C(F)(F)F | 243.2
C-S: O=[S](=O)Cc1ccnnc1C(F)(F)F + [CH]1CCCC2OCCC12 | 308.9
C-H: O=S(=O)(Cc1ccnnc1C(F)(F)F)C1CCC[C]2OCCC21 + [H] | 390.4
C-H: O=S(=O)([CH]c1ccnnc1C(F)(F)F)C1CCCC2OCCC21 + [H] | 396.5
C-H: O=S(=O)(Cc1ccnnc1C(F)(F)F)C1CCCC2O[CH]CC21 + [H] | 397.6
C-H: O=S(=O)(Cc1ccnnc1C(F)(F)F)[C]1CCCC2OCCC12 + [H] | 399.4
C-H: O=S(=O)(Cc1ccnnc1C(F)(F)F)C1CCCC2OCC[C]21 + [H] | 404.4
C-H: O=S(=O)(Cc1ccnnc1C(F)(F)F)C1CCCC2OC[CH]C21 + [H] | 420.3
C-H: O=S(=O)(Cc1ccnnc1C(F)(F)F)C1C[CH]CC2OCCC21 + [H] | 422.1
C-H: O=S(=O)(Cc1ccnnc1C(F)(F)F)C1[CH]CCC2OCCC21 + [H] | 422.3
C-H: O=S(=O)(Cc1ccnnc1C(F)(F)F)C1CC[CH]C2OCCC21 + [H] | 424.2
C-C: O=S(=O)(Cc1[c]nncc1)C1CCCC2OCCC21 + F[C](F)F | 431.8
C-C: [CH2]S(=O)(=O)C1CCCC2OCCC21 + FC(F)(F)c1[c]ccnn1 | 437.5
C-H: O=S(=O)(Cc1c[c]nnc1C(F)(F)F)C1CCCC2OCCC21 + [H] | 463.3
C-H: O=S(=O)(Cc1[c]cnnc1C(F)(F)F)C1CCCC2OCCC21 + [H] | 481.0
C-F: O=S(=O)(Cc1ccnnc1[C](F)F)C1CCCC2OCCC21 + [F] | 508.2